Computed reaction enthalpies from bond strengths (isolated molecules, 298.15 K, bond dissociation enthalpies in kcal/mol, ±0.5 kcal/mol):

C#CC(C)(C)COC(C)=O + S → CC(=O)OCC(C)(C)S + C#C: ΔH 6.2 kcal/mol
  broken: C-C in C#CC(C)(C)COC(C)=O 122.1, S-H in S 90.9
  formed: C-S in CC(=O)OCC(C)(C)S 73.6, C-H in C#C 133.2

C#CC(C)(C)CS + Cl → C#CC(C)(CS)CCl + [H][H]: ΔH 16.2 kcal/mol
  broken: C-H in C#CC(C)(C)CS 103.5, Cl-H in Cl 103.0
  formed: C-Cl in C#CC(C)(CS)CCl 86.2, H-H in [H][H] 104.1